Calculated conformers (gas phase, atoms numbered as in the SMILES, hydrogens last, machine-learned potential, ±0.1 kcal/mol)

OC[C@H](C[C@H]1CO1)B(O)O

conformer: shape, ΔE (kcal/mol)
1: H11-O1-C2-C3 -80°; O1-C2-C3-C4 58°; C2-C3-C4-C5 47°; C3-C4-C5-C6 -147°; C2-C3-B8-O9 -148°; hydrogen bond O1-H···O7 2.07 Å; hydrogen bond O10-H···O1 1.94 Å, 0.00
2: H11-O1-C2-C3 177°; O1-C2-C3-C4 -178°; C2-C3-C4-C5 62°; C3-C4-C5-C6 -150°; C2-C3-B8-O9 -29°; hydrogen bond O9-H···O1 1.87 Å, 2.37
3: H11-O1-C2-C3 -81°; O1-C2-C3-C4 57°; C2-C3-C4-C5 47°; C3-C4-C5-C6 -148°; C2-C3-B8-O9 -145°; hydrogen bond O1-H···O7 2.05 Å; hydrogen bond O10-H···O1 1.95 Å, 3.07

CC(=O)CC[C@H](O)[C@@H](O)C(F)F

1: C1-C2-C4-C5 -95°; C2-C4-C5-C6 -51°; C4-C5-C6-O7 -46°; C5-C6-O7-H21 77°; C5-C6-C8-O9 177°; hydrogen bond O7-H···O3 2.01 Å; hydrogen bond O9-H···O7 2.13 Å, 0.00
2: C1-C2-C4-C5 -99°; C2-C4-C5-C6 -54°; C4-C5-C6-O7 -43°; C5-C6-O7-H21 77°; C5-C6-C8-O9 169°; hydrogen bond O7-H···O3 1.98 Å; hydrogen bond O9-H···O7 2.01 Å, 1.25
3: C1-C2-C4-C5 -74°; C2-C4-C5-C6 -54°; C4-C5-C6-O7 71°; C5-C6-O7-H21 -138°; C5-C6-C8-O9 101°; hydrogen bond O7-H···O9 2.12 Å; hydrogen bond O9-H···O3 1.85 Å, 1.31
4: C1-C2-C4-C5 -96°; C2-C4-C5-C6 -52°; C4-C5-C6-O7 -46°; C5-C6-O7-H21 77°; C5-C6-C8-O9 57°; hydrogen bond O7-H···O3 2.05 Å, 1.39
5: C1-C2-C4-C5 -176°; C2-C4-C5-C6 -178°; C4-C5-C6-O7 -57°; C5-C6-O7-H21 -172°; C5-C6-C8-O9 177°; hydrogen bond O7-H···O9 2.21 Å, 1.60

CC(C)C[C@H](O)[C@H](O)S(C)(=O)=O

1: C1-C2-C4-C5 67°; C2-C4-C5-O6 -75°; C4-C5-O6-H23 -61°; C4-C5-C7-O8 174°; C5-C7-O8-H25 -30°; hydrogen bond O6-H···O11 2.06 Å; hydrogen bond O8-H···O6 2.04 Å, 0.00
2: C1-C2-C4-C5 -178°; C2-C4-C5-O6 -178°; C4-C5-O6-H23 177°; C4-C5-C7-O8 176°; C5-C7-O8-H25 -172°; hydrogen bond O8-H···O11 2.22 Å, 1.15
3: C1-C2-C4-C5 67°; C2-C4-C5-O6 -153°; C4-C5-O6-H23 -62°; C4-C5-C7-O8 173°; C5-C7-O8-H25 -31°; hydrogen bond O6-H···O12 2.05 Å; hydrogen bond O8-H···O6 2.03 Å, 1.67
4: C1-C2-C4-C5 -63°; C2-C4-C5-O6 73°; C4-C5-O6-H23 176°; C4-C5-C7-O8 -47°; C5-C7-O8-H25 -71°; hydrogen bond O6-H···O12 2.02 Å; hydrogen bond O8-H···O11 2.28 Å, 1.82
5: C1-C2-C4-C5 -63°; C2-C4-C5-O6 -57°; C4-C5-O6-H23 -67°; C4-C5-C7-O8 61°; C5-C7-O8-H25 -79°; hydrogen bond O8-H···O12 2.28 Å, 2.24

Cc1cccc(NCC(N)=O)c1

1: C5-C6-N7-C8 -162°; C6-N7-C8-C9 -84°; N7-C8-C9-N10 -21°; C8-C9-N10-H22 175°, 0.00
2: C5-C6-N7-C8 161°; C6-N7-C8-C9 84°; N7-C8-C9-N10 21°; C8-C9-N10-H22 -176°, 0.01
3: C5-C6-N7-C8 21°; C6-N7-C8-C9 -84°; N7-C8-C9-N10 -21°; C8-C9-N10-H22 175°, 0.15
4: C5-C6-N7-C8 167°; C6-N7-C8-C9 -66°; N7-C8-C9-N10 -10°; C8-C9-N10-H22 173°, 1.56
5: C5-C6-N7-C8 -19°; C6-N7-C8-C9 -161°; N7-C8-C9-N10 -163°; C8-C9-N10-H22 9°, 1.59

CCCSSC

1: C1-C2-C3-S4 180°; C2-C3-S4-S5 -68°; C3-S4-S5-C6 -87°, 0.00
2: C1-C2-C3-S4 63°; C2-C3-S4-S5 65°; C3-S4-S5-C6 -94°, 0.07
3: C1-C2-C3-S4 -177°; C2-C3-S4-S5 -64°; C3-S4-S5-C6 94°, 0.16
4: C1-C2-C3-S4 -180°; C2-C3-S4-S5 -179°; C3-S4-S5-C6 -85°, 0.69
5: C1-C2-C3-S4 -67°; C2-C3-S4-S5 180°; C3-S4-S5-C6 -86°, 1.03

CC(=O)Cc1coc2c(C=O)cnc(F)c12

1: C1-C2-C4-C5 -166°; C2-C4-C5-C6 -114°; C8-C9-C10-O11 -180°, 0.00
2: C1-C2-C4-C5 165°; C2-C4-C5-C6 115°; C8-C9-C10-O11 1°, 0.20
3: C1-C2-C4-C5 -64°; C2-C4-C5-C6 -89°; C8-C9-C10-O11 179°, 0.76
4: C1-C2-C4-C5 -30°; C2-C4-C5-C6 118°; C8-C9-C10-O11 1°, 1.48